# Calculated conformers (isolated molecules, atoms numbered as in the SMILES, hydrogens last, ±0.4 kJ/mol)

## C(=N/[C@H]1CC[C@H]2CSC[C@@H]21)/c1cnc2c(c1)CCCCC2

{"conformer": "1", "shape": "C1-N2-C3-C4 113°; N2-C1-C11-C12 -48°", "relative_energy_kj_per_mol": 0.0}
{"conformer": "2", "shape": "C1-N2-C3-C4 110°; N2-C1-C11-C12 -43°", "relative_energy_kj_per_mol": 0.0}
{"conformer": "3", "shape": "C1-N2-C3-C4 113°; N2-C1-C11-C12 134°", "relative_energy_kj_per_mol": 0.2}
{"conformer": "4", "shape": "C1-N2-C3-C4 124°; N2-C1-C11-C12 -130°", "relative_energy_kj_per_mol": 2.2}

## C(=N\[C@H]1CC[C@H]2CSC[C@H]21)/c1cnc2c(c1)CCCCC2

{"conformer": "1", "shape": "C1-N2-C3-C4 119°; N2-C1-C11-C12 -179°", "relative_energy_kj_per_mol": 0.0}
{"conformer": "2", "shape": "C1-N2-C3-C4 125°; N2-C1-C11-C12 171°", "relative_energy_kj_per_mol": 1.7}
{"conformer": "3", "shape": "C1-N2-C3-C4 131°; N2-C1-C11-C12 175°", "relative_energy_kj_per_mol": 2.0}
{"conformer": "4", "shape": "C1-N2-C3-C4 121°; N2-C1-C11-C12 2°", "relative_energy_kj_per_mol": 4.4}

## C(=N/[C@H]1CC[C@H]2NCC[C@H]21)/c1ccccc1

{"conformer": "1", "shape": "C1-N2-C3-C4 110°; N2-C1-C11-C12 -45°", "relative_energy_kj_per_mol": 0.0}
{"conformer": "2", "shape": "C1-N2-C3-C4 134°; N2-C1-C11-C12 44°", "relative_energy_kj_per_mol": 0.4}
{"conformer": "3", "shape": "C1-N2-C3-C4 134°; N2-C1-C11-C12 44°", "relative_energy_kj_per_mol": 4.2}
{"conformer": "4", "shape": "C1-N2-C3-C4 -178°; N2-C1-C11-C12 -48°", "relative_energy_kj_per_mol": 7.2}

## C(=N/[C@H]1CC[C@@H]2NCC[C@@H]12)/c1ccccc1

{"conformer": "1", "shape": "C1-N2-C3-C4 104°; N2-C1-C11-C12 -42°", "relative_energy_kj_per_mol": 0.0}
{"conformer": "2", "shape": "C1-N2-C3-C4 138°; N2-C1-C11-C12 44°", "relative_energy_kj_per_mol": 0.9}
{"conformer": "3", "shape": "C1-N2-C3-C4 104°; N2-C1-C11-C12 -42°", "relative_energy_kj_per_mol": 2.3}
{"conformer": "4", "shape": "C1-N2-C3-C4 138°; N2-C1-C11-C12 44°", "relative_energy_kj_per_mol": 2.6}